# Computed acidities (gas phase, 298.15 K, ±0.5 kcal/mol)

## CC(=O)Nc1cccc(NCN(C)C)c1

ion formed,atom,deprotonation enthalpy (kcal/mol)
CC(=O)[N-]c1cccc(NCN(C)C)c1,N,348.9
CC(=O)Nc1cccc([N-]CN(C)C)c1,N,354.9
[CH2-]C(=O)Nc1cccc(NCN(C)C)c1,C,367.4

## C=CC(NC=Cc1ccc(Cl)cc1)S(C)(=O)=O

ion formed,atom,deprotonation enthalpy (kcal/mol)
C=CC([N-]C=Cc1ccc(Cl)cc1)S(C)(=O)=O,N,334.7
C=C[C-](NC=Cc1ccc(Cl)cc1)S(C)(=O)=O,C,341.8
C=CC(NC=Cc1ccc(Cl)cc1)S([CH2-])(=O)=O,C,354.3

## C=CN1CCC(C#N)CC1

ion formed,atom,deprotonation enthalpy (kcal/mol)
C=CN1CC[C-](C#N)CC1,C,369.3

## COC1CC(C(F)(F)F)C(=O)O1

ion formed,atom,deprotonation enthalpy (kcal/mol)
COC1C[C-](C(F)(F)F)C(=O)O1,C,347.4

## CC(=O)NC(N)C(=O)NCC(F)(F)F

ion formed,atom,deprotonation enthalpy (kcal/mol)
CC(=O)NC(N)C(=O)[N-]CC(F)(F)F,N,339.2
CC(=O)[N-]C(N)C(=O)NCC(F)(F)F,N,341.4
[CH2-]C(=O)NC(N)C(=O)NCC(F)(F)F,C,359.4
CC(=O)N[C-](N)C(=O)NCC(F)(F)F,C,361.4
CC(=O)NC([NH-])C(=O)NCC(F)(F)F,N,365.1

## CC(C)C(O)C=CCl

ion formed,atom,deprotonation enthalpy (kcal/mol)
CC(C)C([O-])C=CCl,O,363.1

## C=CCCPS

ion formed,atom,deprotonation enthalpy (kcal/mol)
C=CCCP[S-],S,338.0